**Geometry of CC(C)c1ccnc(C2CC2)c1, C11H15N (computed, gas phase, Å, at the energy minimum)**

Rotational constants (GHz): 2.300, 0.484, 0.453

27
C11H15N
H -1.36 2.62 2.10
H 0.08 -4.76 -0.60
H -1.20 4.12 -0.62
H -0.49 -2.62 -1.74
H -1.92 1.76 -0.77
H 1.58 -3.83 -2.41
C 0.79 0.98 1.12
H 0.07 3.13 -1.35
H 0.97 1.87 1.70
C -2.02 2.32 1.29
C 0.33 -2.60 -1.05
C 1.63 -0.12 1.26
N 1.49 -1.26 0.58
C -0.27 0.90 0.21
C 0.69 -3.90 -0.38
H -2.74 3.13 1.13
C 1.58 -3.36 -1.45
C 0.48 -1.34 -0.29
C -0.49 3.31 -0.44
H -1.22 -0.40 -1.21
C -1.22 2.05 0.01
H 1.05 -3.82 0.64
H 2.51 -2.91 -1.13
C -0.41 -0.28 -0.49
H -2.57 1.43 1.60
H 0.21 3.65 0.33
H 2.45 -0.08 1.96